# Bond lengths and angles, calculated (isolated molecules, atoms numbered as in the SMILES, hydrogens last)

## C1CC[C@@]23CCCO[C@@H]2SCO[C@@H]3C1

{"bond": "C1-C2", "length_angstrom": 1.525}
{"bond": "C2-C3", "length_angstrom": 1.525}
{"bond": "C3-C4", "length_angstrom": 1.541}
{"bond": "C4-C5", "length_angstrom": 1.534}
{"bond": "C5-C6", "length_angstrom": 1.527}
{"bond": "C6-C7", "length_angstrom": 1.516}
{"bond": "C7-O8", "length_angstrom": 1.429}
{"bond": "O8-C9", "length_angstrom": 1.403}
{"bond": "C9-S10", "length_angstrom": 1.842}
{"bond": "S10-C11", "length_angstrom": 1.812}
{"bond": "C11-O12", "length_angstrom": 1.398}
{"bond": "O12-C13", "length_angstrom": 1.419}
{"bond": "C13-C14", "length_angstrom": 1.516}
{"bond": "C14-C1", "length_angstrom": 1.526}
{"bond": "C9-C4", "length_angstrom": 1.538}
{"bond": "C13-C4", "length_angstrom": 1.540}

{"angle": "C2-C1-C14", "value_degrees": 111.4}
{"angle": "C1-C2-C3", "value_degrees": 110.8}
{"angle": "C2-C3-C4", "value_degrees": 112.7}
{"angle": "C3-C4-C5", "value_degrees": 112.1}
{"angle": "C3-C4-C9", "value_degrees": 107.6}
{"angle": "C3-C4-C13", "value_degrees": 106.4}
{"angle": "C5-C4-C9", "value_degrees": 108.6}
{"angle": "C5-C4-C13", "value_degrees": 112.3}
{"angle": "C9-C4-C13", "value_degrees": 109.8}
{"angle": "C4-C5-C6", "value_degrees": 110.9}
{"angle": "C5-C6-C7", "value_degrees": 110.6}
{"angle": "C6-C7-O8", "value_degrees": 111.8}
{"angle": "C7-O8-C9", "value_degrees": 114.0}
{"angle": "O8-C9-S10", "value_degrees": 108.7}

## C1CC[C@@]23CCCO[C@H]2SCO[C@@H]3C1

{"bond": "C1-C2", "length_angstrom": 1.535}
{"bond": "C2-C3", "length_angstrom": 1.535}
{"bond": "C3-C4", "length_angstrom": 1.532}
{"bond": "C4-C5", "length_angstrom": 1.539}
{"bond": "C5-C6", "length_angstrom": 1.534}
{"bond": "C6-C7", "length_angstrom": 1.526}
{"bond": "C7-O8", "length_angstrom": 1.428}
{"bond": "O8-C9", "length_angstrom": 1.402}
{"bond": "C9-S10", "length_angstrom": 1.808}
{"bond": "S10-C11", "length_angstrom": 1.849}
{"bond": "C11-O12", "length_angstrom": 1.414}
{"bond": "O12-C13", "length_angstrom": 1.423}
{"bond": "C13-C14", "length_angstrom": 1.509}
{"bond": "C14-C1", "length_angstrom": 1.536}
{"bond": "C9-C4", "length_angstrom": 1.534}
{"bond": "C13-C4", "length_angstrom": 1.534}

{"angle": "C2-C1-C14", "value_degrees": 113.9}
{"angle": "C1-C2-C3", "value_degrees": 113.6}
{"angle": "C2-C3-C4", "value_degrees": 109.6}
{"angle": "C3-C4-C5", "value_degrees": 111.3}
{"angle": "C3-C4-C9", "value_degrees": 115.5}
{"angle": "C3-C4-C13", "value_degrees": 104.5}
{"angle": "C5-C4-C9", "value_degrees": 102.4}
{"angle": "C5-C4-C13", "value_degrees": 116.0}
{"angle": "C9-C4-C13", "value_degrees": 107.5}
{"angle": "C4-C5-C6", "value_degrees": 109.1}
{"angle": "C5-C6-C7", "value_degrees": 112.7}
{"angle": "C6-C7-O8", "value_degrees": 112.7}
{"angle": "C7-O8-C9", "value_degrees": 107.7}
{"angle": "O8-C9-S10", "value_degrees": 112.6}

## CC(=O)c1cccc(/C=C\CC(F)(F)F)c1

{"bond": "C1-C2", "length_angstrom": 1.507}
{"bond": "C2=O3", "length_angstrom": 1.214}
{"bond": "C2-C4", "length_angstrom": 1.497}
{"bond": "C4:C5", "length_angstrom": 1.395}
{"bond": "C5:C6", "length_angstrom": 1.387}
{"bond": "C6:C7", "length_angstrom": 1.391}
{"bond": "C7:C8", "length_angstrom": 1.397}
{"bond": "C8-C9", "length_angstrom": 1.475}
{"bond": "C9=C10", "length_angstrom": 1.338}
{"bond": "C10-C11", "length_angstrom": 1.498}
{"bond": "C11-C12", "length_angstrom": 1.507}
{"bond": "C12-F13", "length_angstrom": 1.342}
{"bond": "C12-F14", "length_angstrom": 1.338}
{"bond": "C12-F15", "length_angstrom": 1.338}
{"bond": "C8:C16", "length_angstrom": 1.397}
{"bond": "C16:C4", "length_angstrom": 1.394}

{"angle": "C1-C2-O3", "value_degrees": 121.1}
{"angle": "C1-C2-C4", "value_degrees": 118.6}
{"angle": "O3-C2-C4", "value_degrees": 120.3}
{"angle": "C2-C4-C5", "value_degrees": 118.6}
{"angle": "C2-C4-C16", "value_degrees": 121.7}
{"angle": "C5-C4-C16", "value_degrees": 119.7}
{"angle": "C4-C5-C6", "value_degrees": 119.9}
{"angle": "C5-C6-C7", "value_degrees": 120.1}
{"angle": "C6-C7-C8", "value_degrees": 120.8}
{"angle": "C7-C8-C9", "value_degrees": 119.5}
{"angle": "C7-C8-C16", "value_degrees": 118.5}
{"angle": "C9-C8-C16", "value_degrees": 121.9}
{"angle": "C8-C9-C10", "value_degrees": 127.0}
{"angle": "C9-C10-C11", "value_degrees": 125.9}